## Conformers, calculated (isolated molecules, atoms numbered as in the SMILES, hydrogens last, ±0.004 eV)

### CSc1cccnc1[C@@H](CN)CO

conformer  shape                                                                                                                                                               relative energy (eV)
1          C1-S2-C3-C4 -75°; N7-C8-C9-C10 -17°; C8-C9-C10-N11 73°; C9-C10-N11-H23 164°; C8-C9-C12-O13 -52°; hydrogen bond N11-H···N7 2.27 Å; hydrogen bond O13-H···N11 1.99 Å  0.000
2          C1-S2-C3-C4 101°; N7-C8-C9-C10 -60°; C8-C9-C10-N11 -59°; C9-C10-N11-H23 -170°; C8-C9-C12-O13 -69°; hydrogen bond O13-H···N7 2.03 Å                                  0.025
3          C1-S2-C3-C4 98°; N7-C8-C9-C10 -40°; C8-C9-C10-N11 84°; C9-C10-N11-H23 179°; C8-C9-C12-O13 -169°; hydrogen bond O13-H···N11 2.17 Å                                   0.037
4          C1-S2-C3-C4 -97°; N7-C8-C9-C10 -98°; C8-C9-C10-N11 -171°; C9-C10-N11-H23 -172°; C8-C9-C12-O13 56°; hydrogen bond O13-H···N7 2.29 Å                                  0.095
5          C1-S2-C3-C4 59°; N7-C8-C9-C10 -104°; C8-C9-C10-N11 -168°; C9-C10-N11-H23 -172°; C8-C9-C12-O13 57°; hydrogen bond O13-H···N7 2.25 Å                                  0.133

### CSc1cccnc1[C@@H](Cn1nnc(C)n1)P(C)C

conformer  shape                                                                                             relative energy (eV)
1          C1-S2-C3-C4 84°; N7-C8-C9-C10 -40°; C8-C9-C10-N11 -57°; C9-C10-N11-N12 130°; C8-C9-P17-C18 -46°   0.000
2          C1-S2-C3-C4 74°; N7-C8-C9-C10 -45°; C8-C9-C10-N11 -60°; C9-C10-N11-N12 -32°; C8-C9-P17-C18 54°    0.037
3          C1-S2-C3-C4 -77°; N7-C8-C9-C10 -37°; C8-C9-C10-N11 -64°; C9-C10-N11-N12 127°; C8-C9-P17-C18 -85°  0.076
4          C1-S2-C3-C4 110°; N7-C8-C9-C10 -56°; C8-C9-C10-N11 -169°; C9-C10-N11-N12 64°; C8-C9-P17-C18 152°  0.082
5          C1-S2-C3-C4 -55°; N7-C8-C9-C10 120°; C8-C9-C10-N11 -50°; C9-C10-N11-N12 100°; C8-C9-P17-C18 62°   0.107

### CSc1ccnc(COc2c[nH]c3cc(N)nnc23)n1

conformer  shape                                                                                              relative energy (eV)
1          C1-S2-C3-C4 -176°; N6-C7-C8-O9 -170°; C7-C8-O9-C10 -71°; C8-O9-C10-C11 170°; C14-C15-N16-H31 166°  0.000
2          C1-S2-C3-C4 178°; N6-C7-C8-O9 -167°; C7-C8-O9-C10 67°; C8-O9-C10-C11 20°; C14-C15-N16-H31 -166°    0.040
3          C1-S2-C3-C4 -176°; N6-C7-C8-O9 5°; C7-C8-O9-C10 67°; C8-O9-C10-C11 -171°; C14-C15-N16-H31 36°      0.043
4          C1-S2-C3-C4 179°; N6-C7-C8-O9 -2°; C7-C8-O9-C10 -67°; C8-O9-C10-C11 170°; C14-C15-N16-H31 36°      0.044
5          C1-S2-C3-C4 -175°; N6-C7-C8-O9 9°; C7-C8-O9-C10 66°; C8-O9-C10-C11 -171°; C14-C15-N16-H31 166°     0.045

### CSc1ccnc(F)c1NC(=O)CC=O

conformer  shape                                                                                                                                 relative energy (eV)
1          C1-S2-C3-C4 -68°; C7-C9-N10-C11 116°; C9-N10-C11-O12 4°; N10-C11-C13-C14 27°; C11-C13-C14-O15 -15°; hydrogen bond N10-H···O15 1.93 Å  0.000
2          C1-S2-C3-C4 113°; C7-C9-N10-C11 -58°; C9-N10-C11-O12 2°; N10-C11-C13-C14 40°; C11-C13-C14-O15 -16°; hydrogen bond N10-H···O15 2.02 Å  0.014
3          C1-S2-C3-C4 22°; C7-C9-N10-C11 123°; C9-N10-C11-O12 6°; N10-C11-C13-C14 132°; C11-C13-C14-O15 -139°                                   0.037
4          C1-S2-C3-C4 67°; C7-C9-N10-C11 -117°; C9-N10-C11-O12 -4°; N10-C11-C13-C14 -131°; C11-C13-C14-O15 139°                                 0.081
5          C1-S2-C3-C4 109°; C7-C9-N10-C11 109°; C9-N10-C11-O12 7°; N10-C11-C13-C14 29°; C11-C13-C14-O15 -17°; hydrogen bond N10-H···O15 1.93 Å  0.090

### CSc1ccnc(/N=N/[C@@]23CCC[C@@H]2CCN[C@@H]3S)c1N(C)C

conformer  shape                                                                                                                                                                                    relative energy (eV)
1          C1-S2-C3-C4 -5°; N6-C7-N8-N9 116°; N8-N9-C10-C11 2°; N17-C18-S19-H42 180°; C7-C20-N21-C22 105°; N9 on C10 equatorial; C11 on C10 axial; C13 on C14 equatorial; S19 on C18 equatorial     0.000
2          C1-S2-C3-C4 131°; N6-C7-N8-N9 60°; N8-N9-C10-C11 -6°; N17-C18-S19-H42 148°; C7-C20-N21-C22 100°; N9 on C10 equatorial; C11 on C10 axial; C13 on C14 equatorial; S19 on C18 equatorial    0.079
3          C1-S2-C3-C4 135°; N6-C7-N8-N9 -43°; N8-N9-C10-C11 177°; N17-C18-S19-H42 -57°; C7-C20-N21-C22 102°; N9 on C10 equatorial; C11 on C10 axial; C13 on C14 equatorial; S19 on C18 equatorial  0.100
4          C1-S2-C3-C4 128°; N6-C7-N8-N9 -42°; N8-N9-C10-C11 -179°; N17-C18-S19-H42 159°; C7-C20-N21-C22 92°; N9 on C10 equatorial; C11 on C10 axial; C13 on C14 equatorial; S19 on C18 equatorial  0.188
5          C1-S2-C3-C4 -135°; N6-C7-N8-N9 36°; N8-N9-C10-C11 49°; N17-C18-S19-H42 79°; C7-C20-N21-C22 -101°; N9 on C10 axial; C11 on C10 equatorial; C13 on C14 axial; S19 on C18 axial             0.266

### CSc1ccnc(/N=N/[C@@]23CCC[C@H]2CCN[C@H]3S)c1N(C)C

conformer  shape                                                                                                                                                                                                                 relative energy (eV)
1          C1-S2-C3-C4 0°; N6-C7-N8-N9 42°; N8-N9-C10-C11 -7°; N17-C18-S19-H42 -54°; C7-C20-N21-C22 60°; N9 on C10 axial; C11 on C10 equatorial; C13 on C14 equatorial; S19 on C18 equatorial                                    0.000
2          C1-S2-C3-C4 1°; N6-C7-N8-N9 23°; N8-N9-C10-C11 -25°; N17-C18-S19-H42 70°; C7-C20-N21-C22 55°; N9 on C10 axial; C11 on C10 equatorial; C13 on C14 equatorial; S19 on C18 equatorial                                    0.058
3          C1-S2-C3-C4 -7°; N6-C7-N8-N9 61°; N8-N9-C10-C11 -9°; N17-C18-S19-H42 160°; C7-C20-N21-C22 86°; N9 on C10 axial; C11 on C10 equatorial; C13 on C14 equatorial; S19 on C18 equatorial                                   0.190
4          C1-S2-C3-C4 -126°; N6-C7-N8-N9 6°; N8-N9-C10-C11 -20°; N17-C18-S19-H42 69°; C7-C20-N21-C22 -85°; N9 on C10 axial; C11 on C10 equatorial; C13 on C14 equatorial; S19 on C18 equatorial                                 0.228
5          C1-S2-C3-C4 2°; N6-C7-N8-N9 61°; N8-N9-C10-C11 122°; N17-C18-S19-H42 71°; C7-C20-N21-C22 113°; N9 on C10 axial; C11 on C10 equatorial; C13 on C14 equatorial; S19 on C18 equatorial; hydrogen bond N17-H···N8 2.27 Å  0.245